Computed conformers (isolated molecules, atoms numbered as in the SMILES, hydrogens last, machine-learned potential, ±0.1 kcal/mol)

CSC[C@H](CCS(C)(=O)=O)C(C)(C)C

| conformer | shape | ΔE (kcal/mol) |
| --- | --- | --- |
| 1 | C1-S2-C3-C4 -67°; S2-C3-C4-C5 -60°; C3-C4-C5-C6 93°; C4-C5-C6-S7 70°; C5-C6-S7-C8 171° | 0.00 |
| 2 | C1-S2-C3-C4 -179°; S2-C3-C4-C5 -97°; C3-C4-C5-C6 58°; C4-C5-C6-S7 179°; C5-C6-S7-C8 -180° | 1.17 |
| 3 | C1-S2-C3-C4 174°; S2-C3-C4-C5 -67°; C3-C4-C5-C6 122°; C4-C5-C6-S7 179°; C5-C6-S7-C8 69° | 1.28 |
| 4 | C1-S2-C3-C4 -168°; S2-C3-C4-C5 55°; C3-C4-C5-C6 52°; C4-C5-C6-S7 60°; C5-C6-S7-C8 51° | 1.35 |
| 5 | C1-S2-C3-C4 -78°; S2-C3-C4-C5 -69°; C3-C4-C5-C6 134°; C4-C5-C6-S7 171°; C5-C6-S7-C8 178° | 1.53 |

CC(=O)OC[C@H](C)Cl

| conformer | shape | ΔE (kcal/mol) |
| --- | --- | --- |
| 1 | C1-C2-O4-C5 -180°; C2-O4-C5-C6 79°; O4-C5-C6-C7 -177° | 0.00 |
| 2 | C1-C2-O4-C5 -178°; C2-O4-C5-C6 -81°; O4-C5-C6-C7 -58° | 0.04 |
| 3 | C1-C2-O4-C5 180°; C2-O4-C5-C6 178°; O4-C5-C6-C7 -64° | 0.37 |
| 4 | C1-C2-O4-C5 179°; C2-O4-C5-C6 -179°; O4-C5-C6-C7 -173° | 0.61 |
| 5 | C1-C2-O4-C5 -179°; C2-O4-C5-C6 179°; O4-C5-C6-C7 55° | 0.87 |

CS(=O)(=O)c1cc(O)cc(C2CC2)c1

| conformer | shape | ΔE (kcal/mol) |
| --- | --- | --- |
| 1 | C1-S2-C5-C6 -91°; C6-C7-O8-H19 -2°; C9-C10-C11-C12 146° | 0.00 |
| 2 | C1-S2-C5-C6 -96°; C6-C7-O8-H19 -2°; C9-C10-C11-C12 36° | 0.14 |
| 3 | C1-S2-C5-C6 -97°; C6-C7-O8-H19 -1°; C9-C10-C11-C12 -57° | 1.26 |
| 4 | C1-S2-C5-C6 -94°; C6-C7-O8-H19 -2°; C9-C10-C11-C12 123° | 1.38 |
| 5 | C1-S2-C5-C6 -90°; C6-C7-O8-H19 -178°; C9-C10-C11-C12 -54° | 1.72 |

CO[C@]1(N)[C@H]([C@@H](F)NCCO)[C@@H](O)[C@H]1NN

| conformer | shape | ΔE (kcal/mol) |
| --- | --- | --- |
| 1 | C1-O2-C3-N4 -67°; O2-C3-N4-H20 -176°; C3-C5-C6-F7 -58°; C5-C6-N8-C9 173°; C6-N8-C9-C10 62°; hydrogen bond N8-H···O2 2.11 Å | 0.00 |
| 2 | C1-O2-C3-N4 -70°; O2-C3-N4-H20 -54°; C3-C5-C6-F7 89°; C5-C6-N8-C9 -55°; C6-N8-C9-C10 173°; hydrogen bond O11-H···N8 2.29 Å; hydrogen bond O13-H···N4 2.22 Å | 0.73 |
| 3 | C1-O2-C3-N4 -54°; O2-C3-N4-H20 176°; C3-C5-C6-F7 68°; C5-C6-N8-C9 169°; C6-N8-C9-C10 -87° | 2.80 |
| 4 | C1-O2-C3-N4 -58°; O2-C3-N4-H20 -68°; C3-C5-C6-F7 62°; C5-C6-N8-C9 88°; C6-N8-C9-C10 -147°; hydrogen bond N8-H···O11 2.27 Å; hydrogen bond O11-H···O13 2.00 Å | 3.00 |
| 5 | C1-O2-C3-N4 59°; O2-C3-N4-H20 -68°; C3-C5-C6-F7 -162°; C5-C6-N8-C9 172°; C6-N8-C9-C10 94°; hydrogen bond N8-H···O2 2.12 Å | 4.28 |

CCO[C@]1([C@@H](CNO)c2ccn[nH]2)CCCSC1

| conformer | shape | ΔE (kcal/mol) |
| --- | --- | --- |
| 1 | C1-C2-O3-C4 -169°; C2-O3-C4-C5 -165°; O3-C4-C5-C6 -53°; C4-C5-C6-N7 -174°; C5-C6-N7-O8 56°; O3 on C4 equatorial; C5 on C4 axial | 0.00 |
| 2 | C1-C2-O3-C4 -175°; C2-O3-C4-C5 67°; O3-C4-C5-C6 59°; C4-C5-C6-N7 -60°; C5-C6-N7-O8 93°; O3 on C4 axial; C5 on C4 equatorial; hydrogen bond O8-H···O3 1.87 Å | 2.07 |
| 3 | C1-C2-O3-C4 167°; C2-O3-C4-C5 -75°; O3-C4-C5-C6 -37°; C4-C5-C6-N7 -161°; C5-C6-N7-O8 174°; O3 on C4 equatorial; C5 on C4 axial | 4.27 |
| 4 | C1-C2-O3-C4 168°; C2-O3-C4-C5 59°; O3-C4-C5-C6 57°; C4-C5-C6-N7 -169°; C5-C6-N7-O8 56° | 5.06 |
| 5 | C1-C2-O3-C4 -166°; C2-O3-C4-C5 -167°; O3-C4-C5-C6 77°; C4-C5-C6-N7 -168°; C5-C6-N7-O8 55°; O3 on C4 equatorial; C5 on C4 axial | 5.89 |

C#Cc1ccccc1C[C@H](OC(F)(F)F)c1nccs1

| conformer | shape | ΔE (kcal/mol) |
| --- | --- | --- |
| 1 | C7-C8-C9-C10 101°; C8-C9-C10-O11 -65°; C9-C10-O11-C12 132°; C10-O11-C12-F13 177°; C9-C10-C16-N17 -69° | 0.00 |
| 2 | C7-C8-C9-C10 86°; C8-C9-C10-O11 59°; C9-C10-O11-C12 113°; C10-O11-C12-F13 -176°; C9-C10-C16-N17 -61° | 0.35 |
| 3 | C7-C8-C9-C10 -100°; C8-C9-C10-O11 179°; C9-C10-O11-C12 150°; C10-O11-C12-F13 58°; C9-C10-C16-N17 -102° | 0.47 |
| 4 | C7-C8-C9-C10 -84°; C8-C9-C10-O11 58°; C9-C10-O11-C12 144°; C10-O11-C12-F13 57°; C9-C10-C16-N17 -91° | 0.64 |